Enthalpies of isomers of C13H13N5, calculated (isolated molecules, 298.15 K, from a machine-learned potential, ±0.3 kcal/mol)

isomer	relative enthalpy (kcal/mol)
C(=C\N1CCc2ncnnc2C1)/c1ccncc1	0.0
C(=C/N1CCc2ncnnc2C1)/c1ccncc1	3.7